## Enthalpies of homolysis of O=C(CC1CCCNC1)C1CCSCC1 (calculated, isolated molecules, 298.15 K, some bonds left out, from a machine-learned potential, ±0.03 eV)

{"bond": "C-C", "radicals_formed": "O=[C]CC1CCCNC1 + [CH]1CCSCC1", "enthalpy_of_homolysis_ev": 3.459}
{"bond": "C-C", "radicals_formed": "O=[C]C1CCSCC1 + [CH2]C1CCCNC1", "enthalpy_of_homolysis_ev": 3.532}
{"bond": "C-C", "radicals_formed": "[CH2]C(=O)C1CCSCC1 + [CH]1CCCNC1", "enthalpy_of_homolysis_ev": 3.557}
{"bond": "C-H", "radicals_formed": "O=C(CC1CCCNC1)[C]1CCSCC1 + [H]", "enthalpy_of_homolysis_ev": 3.765}
{"bond": "C-H", "radicals_formed": "O=C([CH]C1CCCNC1)C1CCSCC1 + [H]", "enthalpy_of_homolysis_ev": 3.893}
{"bond": "C-H", "radicals_formed": "O=C(CC1CC[CH]NC1)C1CCSCC1 + [H]", "enthalpy_of_homolysis_ev": 3.895}
{"bond": "C-H", "radicals_formed": "O=C(CC1CCCNC1)C1C[CH]SCC1 + [H]", "enthalpy_of_homolysis_ev": 3.951}
{"bond": "C-H", "radicals_formed": "O=C(CC1[CH]NCCC1)C1CCSCC1 + [H]", "enthalpy_of_homolysis_ev": 3.990}
{"bond": "N-H", "radicals_formed": "O=C(CC1CCC[N]C1)C1CCSCC1 + [H]", "enthalpy_of_homolysis_ev": 4.066}
{"bond": "C-H", "radicals_formed": "O=C(C[C]1CCCNC1)C1CCSCC1 + [H]", "enthalpy_of_homolysis_ev": 4.156}
{"bond": "C-H", "radicals_formed": "O=C(CC1CCCNC1)C1[CH]CSCC1 + [H]", "enthalpy_of_homolysis_ev": 4.174}
{"bond": "C-H", "radicals_formed": "O=C(CC1C[CH]CNC1)C1CCSCC1 + [H]", "enthalpy_of_homolysis_ev": 4.226}